Electron affinities of radicals (calculated, isolated molecules, 298.15 K, ±0.6 kcal/mol)

| radical | anion | electron affinity (kcal/mol) |
| --- | --- | --- |
| [CH2]C(=O)c1cc2ccc(C=C)cc2o1 | C=Cc1ccc2cc(C([CH2-])=O)oc2c1 | 53.8 |
| C=Cc1ccc2cc(C([NH])=O)oc2c1 | C=Cc1ccc2cc(C([NH-])=O)oc2c1 | 75.4 |